Calculated bond strengths (isolated molecules, 298.15 K, machine-learned potential, ±0.02 eV)

**CS(=O)(=O)C1(O)CCC1**

| bond | radicals formed | bond dissociation enthalpy (eV) |
| --- | --- | --- |
| C-S | [CH3] + O=[S](=O)C1(O)CCC1 | 3.082 |
| C-S | C[S](=O)=O + O[C]1CCC1 | 3.127 |
| C-O | CS(=O)(=O)[C]1CCC1 + [OH] | 4.348 |
| C-H | CS(=O)(=O)C1(O)[CH]CC1 + [H] | 4.378 |
| C-H | CS(=O)(=O)C1(O)C[CH]C1 + [H] | 4.394 |
| C-H | [CH2]S(=O)(=O)C1(O)CCC1 + [H] | 4.529 |
| O-H | CS(=O)(=O)C1([O])CCC1 + [H] | 4.623 |

**CS(=O)(=O)C1CCCN1**

| bond | radicals formed | bond dissociation enthalpy (eV) |
| --- | --- | --- |
| C-S | [CH3] + O=[S](=O)C1CCCN1 | 2.809 |
| C-S | C[S](=O)=O + [CH]1CCCN1 | 2.861 |
| C-H | CS(=O)(=O)[C]1CCCN1 + [H] | 3.799 |
| C-H | CS(=O)(=O)C1CC[CH]N1 + [H] | 3.959 |
| N-H | CS(=O)(=O)C1CCC[N]1 + [H] | 4.036 |
| C-H | CS(=O)(=O)C1[CH]CCN1 + [H] | 4.217 |
| C-H | CS(=O)(=O)C1C[CH]CN1 + [H] | 4.259 |
| C-H | [CH2]S(=O)(=O)C1CCCN1 + [H] | 4.534 |

**CS(=O)(=O)C1CCCS1**

| bond | radicals formed | bond dissociation enthalpy (eV) |
| --- | --- | --- |
| C-S | C[S](=O)=O + [CH]1CCCS1 | 2.784 |
| C-S | [CH3] + O=[S](=O)C1CCCS1 | 3.114 |
| C-H | CS(=O)(=O)[C]1CCCS1 + [H] | 3.918 |
| C-H | CS(=O)(=O)C1CC[CH]S1 + [H] | 4.098 |
| C-H | CS(=O)(=O)C1[CH]CCS1 + [H] | 4.208 |
| C-H | CS(=O)(=O)C1C[CH]CS1 + [H] | 4.254 |
| C-H | [CH2]S(=O)(=O)C1CCCS1 + [H] | 4.543 |

**CS(=O)(=O)C1CCNN1**

| bond | radicals formed | bond dissociation enthalpy (eV) |
| --- | --- | --- |
| C-S | C[S](=O)=O + [CH]1CCNN1 | 2.991 |
| C-S | [CH3] + O=[S](=O)C1CCNN1 | 3.131 |
| N-H | CS(=O)(=O)C1CCN[N]1 + [H] | 3.367 |
| N-H | CS(=O)(=O)C1CC[N]N1 + [H] | 3.479 |
| C-H | CS(=O)(=O)[C]1CCNN1 + [H] | 4.012 |
| C-H | CS(=O)(=O)C1C[CH]NN1 + [H] | 4.131 |
| C-H | CS(=O)(=O)C1[CH]CNN1 + [H] | 4.264 |
| C-H | [CH2]S(=O)(=O)C1CCNN1 + [H] | 4.534 |